**Computed conformers (gas phase, atoms numbered as in the SMILES, hydrogens last, ±0.004 eV)**

**CCO[C@H](Cl)C(C)(C)c1nccnc1P(C)C**

conformer: shape | energy above the lowest (eV)
1: C1-C2-O3-C4 -176°; C2-O3-C4-Cl5 -73°; O3-C4-C6-C7 -66°; C4-C6-C9-N10 -126°; N13-C14-P15-C16 -48° | 0.000
2: C1-C2-O3-C4 -80°; C2-O3-C4-Cl5 -78°; O3-C4-C6-C7 52°; C4-C6-C9-N10 -126°; N13-C14-P15-C16 52° | 0.025
3: C1-C2-O3-C4 -174°; C2-O3-C4-Cl5 -71°; O3-C4-C6-C7 62°; C4-C6-C9-N10 121°; N13-C14-P15-C16 -48° | 0.030
4: C1-C2-O3-C4 -177°; C2-O3-C4-Cl5 -73°; O3-C4-C6-C7 61°; C4-C6-C9-N10 120°; N13-C14-P15-C16 -44° | 0.031

**C=C/C=C(/Cc1ccccc1)C(=O)OC(C)=O**

1: C1-C2-C3-C4 180°; C3-C4-C5-C6 -123°; C4-C5-C6-C7 -125°; C3-C4-C12-O13 25°; C4-C12-O14-C15 -152° | 0.000
2: C1-C2-C3-C4 -179°; C3-C4-C5-C6 -103°; C4-C5-C6-C7 35°; C3-C4-C12-O13 -30°; C4-C12-O14-C15 -96° | 0.044
3: C1-C2-C3-C4 -180°; C3-C4-C5-C6 120°; C4-C5-C6-C7 -58°; C3-C4-C12-O13 149°; C4-C12-O14-C15 -162° | 0.076
4: C1-C2-C3-C4 179°; C3-C4-C5-C6 -115°; C4-C5-C6-C7 -109°; C3-C4-C12-O13 25°; C4-C12-O14-C15 179° | 0.080
5: C1-C2-C3-C4 179°; C3-C4-C5-C6 -119°; C4-C5-C6-C7 43°; C3-C4-C12-O13 19°; C4-C12-O14-C15 169° | 0.080

**C=C/C=C(\Cc1ccccc1)C(=O)OC(C)=O**

1: C1-C2-C3-C4 -180°; C3-C4-C5-C6 -118°; C4-C5-C6-C7 55°; C3-C4-C12-O13 17°; C4-C12-O14-C15 -152° | 0.000
2: C1-C2-C3-C4 179°; C3-C4-C5-C6 -103°; C4-C5-C6-C7 -108°; C3-C4-C12-O13 -171°; C4-C12-O14-C15 165° | 0.015
3: C1-C2-C3-C4 -179°; C3-C4-C5-C6 -80°; C4-C5-C6-C7 -54°; C3-C4-C12-O13 180°; C4-C12-O14-C15 133° | 0.036
4: C1-C2-C3-C4 -179°; C3-C4-C5-C6 104°; C4-C5-C6-C7 110°; C3-C4-C12-O13 -8°; C4-C12-O14-C15 -179° | 0.057
5: C1-C2-C3-C4 -179°; C3-C4-C5-C6 -106°; C4-C5-C6-C7 -134°; C3-C4-C12-O13 -1°; C4-C12-O14-C15 160° | 0.060

**CC(=O)NN1C=CCC1**

1: C1-C2-N4-N5 13°; C2-N4-N5-C6 -135° | 0.000
2: C1-C2-N4-N5 -179°; C2-N4-N5-C6 -59° | 0.048
3: C1-C2-N4-N5 -173°; C2-N4-N5-C6 -150° | 0.099
4: C1-C2-N4-N5 170°; C2-N4-N5-C6 152° | 0.099

**C=C[C@H](S/C=C/C(=O)O)C1CCC1**

1: C1-C2-C3-S4 -118°; C2-C3-S4-C5 62°; C3-S4-C5-C6 178°; C5-C6-C7-O8 1°; C6-C7-O9-H20 180° | 0.000
2: C1-C2-C3-S4 -118°; C2-C3-S4-C5 61°; C3-S4-C5-C6 176°; C5-C6-C7-O8 -179°; C6-C7-O9-H20 -180° | 0.021
3: C1-C2-C3-S4 -116°; C2-C3-S4-C5 63°; C3-S4-C5-C6 178°; C5-C6-C7-O8 1°; C6-C7-O9-H20 -180° | 0.046
4: C1-C2-C3-S4 -115°; C2-C3-S4-C5 63°; C3-S4-C5-C6 178°; C5-C6-C7-O8 1°; C6-C7-O9-H20 180° | 0.060
5: C1-C2-C3-S4 -117°; C2-C3-S4-C5 -65°; C3-S4-C5-C6 -179°; C5-C6-C7-O8 0°; C6-C7-O9-H20 180° | 0.061

**C=C[C@H](S/C=C\C(=O)O)C1CCC1**

1: C1-C2-C3-S4 -120°; C2-C3-S4-C5 63°; C3-S4-C5-C6 178°; C5-C6-C7-O8 1°; C6-C7-O9-H20 -180° | 0.000
2: C1-C2-C3-S4 -119°; C2-C3-S4-C5 62°; C3-S4-C5-C6 177°; C5-C6-C7-O8 1°; C6-C7-O9-H20 -180° | 0.075
3: C1-C2-C3-S4 -7°; C2-C3-S4-C5 -64°; C3-S4-C5-C6 -176°; C5-C6-C7-O8 -1°; C6-C7-O9-H20 -180° | 0.081
4: C1-C2-C3-S4 -116°; C2-C3-S4-C5 -66°; C3-S4-C5-C6 -178°; C5-C6-C7-O8 -1°; C6-C7-O9-H20 -180° | 0.088
5: C1-C2-C3-S4 -115°; C2-C3-S4-C5 -65°; C3-S4-C5-C6 -179°; C5-C6-C7-O8 -1°; C6-C7-O9-H20 -180° | 0.127